# Vibrations, calculated (isolated molecules, harmonic)

## COC(=O)C/C(O)=C\CO, C6H10O4

Vibrational wavenumbers, cm⁻¹: 26, 59, 112, 134, 156, 163, 197, 244, 327, 415, 424, 432, 458, 540, 566, 586, 616, 763, 839, 858, 921, 954, 987, 1048, 1056, 1121, 1160, 1186, 1218, 1222, 1231, 1268, 1302, 1361, 1381, 1438, 1462, 1472, 1481, 1497, 1508, 1523, 1733, 1780, 3016, 3070, 3085, 3103, 3147, 3149, 3155, 3187, 3745, 3821
Zero-point energy: 429 kJ/mol
Entropy at 298.15 K (vibrations below 60 cm^-1 counted as 60): 431.6 J/(mol K)
Rotational constants (GHz): 1.906, 0.888, 0.671

## COC(=O)C/C(O)=C/Cc1ccccc1, C12H14O3

Vibrational wavenumbers, cm⁻¹: 22, 24, 28, 53, 69, 140, 157, 186, 206, 226, 303, 320, 334, 393, 410, 419, 494, 531, 588, 605, 628, 633, 650, 712, 759, 772, 794, 840, 861, 868, 921, 927, 956, 985, 988, 1004, 1018, 1039, 1050, 1083, 1100, 1168, 1175, 1186, 1190, 1199, 1222, 1227, 1241, 1271, 1316, 1339, 1364, 1371, 1403, 1404, 1462, 1483, 1486, 1490, 1498, 1507, 1532, 1632, 1652, 1750, 1772, 3034, 3048, 3072, 3101, 3149, 3158, 3167, 3171, 3184, 3186, 3189, 3192, 3205, 3670
Zero-point energy: 628 kJ/mol
Entropy at 298.15 K (vibrations below 60 cm^-1 counted as 60): 507.7 J/(mol K)
Rotational constants (GHz): 2.047, 0.208, 0.203

## COC(=O)C/C(O)=C/[N+](=O)[O-], C5H7NO5

Vibrational wavenumbers, cm⁻¹: 24, 42, 85, 125, 150, 175, 211, 252, 271, 345, 395, 444, 570, 599, 629, 728, 758, 791, 808, 858, 921, 958, 968, 1013, 1048, 1186, 1192, 1200, 1222, 1258, 1322, 1378, 1385, 1458, 1480, 1481, 1498, 1508, 1588, 1696, 1809, 3070, 3081, 3135, 3155, 3188, 3287, 3400
Zero-point energy: 348 kJ/mol
Entropy at 298.15 K (vibrations below 60 cm^-1 counted as 60): 435.3 J/(mol K)
Rotational constants (GHz): 3.366, 0.467, 0.456

## COC(=O)C/C(O)=C\[N+](=O)[O-], C5H7NO5

Vibrational wavenumbers, cm⁻¹: 17, 49, 94, 128, 150, 168, 195, 228, 332, 357, 386, 457, 478, 608, 624, 737, 755, 789, 800, 827, 868, 942, 961, 1034, 1049, 1185, 1215, 1234, 1239, 1270, 1339, 1388, 1408, 1428, 1476, 1492, 1500, 1507, 1559, 1700, 1770, 3075, 3088, 3119, 3162, 3195, 3271, 3461
Zero-point energy: 348 kJ/mol
Entropy at 298.15 K (vibrations below 60 cm^-1 counted as 60): 436.0 J/(mol K)
Rotational constants (GHz): 2.599, 0.535, 0.446